**Conformers, computed (isolated molecules, atoms numbered as in the SMILES, hydrogens last, machine-learned potential, ±0.004 eV)**

**C[C@@]1(/C=N\O)S[C@H]1CN**

conformer: shape | ΔE (eV)
1: C1-C2-C3-N4 -77°; C3-N4-O5-H14 -180°; S6-C7-C8-N9 162°; C7-C8-N9-H18 -50° | 0.000
2: C1-C2-C3-N4 -81°; C3-N4-O5-H14 180°; S6-C7-C8-N9 -76°; C7-C8-N9-H18 -58° | 0.013
3: C1-C2-C3-N4 -81°; C3-N4-O5-H14 -179°; S6-C7-C8-N9 -81°; C7-C8-N9-H18 -177° | 0.018
4: C1-C2-C3-N4 -76°; C3-N4-O5-H14 -177°; S6-C7-C8-N9 168°; C7-C8-N9-H18 -176° | 0.024
5: C1-C2-C3-N4 64°; C3-N4-O5-H14 177°; S6-C7-C8-N9 160°; C7-C8-N9-H18 -57° | 0.072

**C[C@@]1(/C=N/OC(F)F)CCCNC1**

1: C1-C2-C3-N4 -118°; C3-N4-O5-C6 -170°; N4-O5-C6-F7 -163°; C1 on C2 equatorial; C3 on C2 axial | 0.000
2: C1-C2-C3-N4 114°; C3-N4-O5-C6 -168°; N4-O5-C6-F7 -165°; C1 on C2 equatorial; C3 on C2 axial | 0.020
3: C1-C2-C3-N4 -1°; C3-N4-O5-C6 -170°; N4-O5-C6-F7 -163°; C1 on C2 axial; C3 on C2 equatorial | 0.051
4: C1-C2-C3-N4 6°; C3-N4-O5-C6 -168°; N4-O5-C6-F7 -162°; C1 on C2 equatorial; C3 on C2 axial | 0.073
5: C1-C2-C3-N4 -116°; C3-N4-O5-C6 172°; N4-O5-C6-F7 -80°; C1 on C2 axial; C3 on C2 equatorial | 0.077